## (CaS)9 clusters by shape (from a machine-learned potential, ±0.4 kcal/mol), calculated

shape                        neighbours per atom  length × width × height (Å)  energy above the lowest of the shapes tried (kcal/mol)
block of 2 × 3 × 3 atoms     3.7                  5.6 × 5.6 × 2.9              0.0
stack of 3 rings of 6 atoms  3.3                  5.6 × 5.5 × 4.9              20.0

Lowest (Å):
Ca 0.261 0.263 0.249
S -0.093 0.056 2.863
Ca 0.239 0.262 5.480
S -0.082 2.878 0.042
Ca 0.005 2.878 2.865
S -0.104 2.877 5.686
Ca 0.260 5.494 0.250
S -0.092 5.700 2.865
Ca 0.241 5.493 5.482
S 2.837 0.162 0.157
Ca 2.742 0.172 2.874
S 2.815 0.160 5.592
Ca 2.753 2.879 0.169
S 2.838 2.878 2.875
Ca 2.732 2.877 5.580
S 2.837 5.596 0.158
Ca 2.743 5.584 2.875
S 2.817 5.594 5.593

## (CdTe)18 clusters by shape (machine-learned potential, ±1.7 kJ/mol)

| shape | neighbours per atom | length × width × height (Å) | energy above the lowest of the shapes tried (kJ/mol) |
| --- | --- | --- | --- |
| stack of 6 rings of 6 atoms | 3.7 | 14.8 × 6.2 × 5.3 | 299 |
| hollow cage | 3.0 | 11.7 × 8.7 × 7.6 | 51 |
| irregular | 3.4 | 10.9 × 8.2 × 8.1 | 0 |

Lowest (Å):
atom,x,y,z
Cd,0.648,1.163,0.034
Te,-1.284,0.345,1.932
Cd,0.586,-0.378,7.052
Te,0.753,0.568,9.649
Te,0.140,3.545,-1.189
Cd,-0.953,2.699,3.233
Te,-1.145,1.521,5.908
Cd,0.026,2.810,8.083
Cd,0.850,4.920,1.217
Te,-0.737,5.394,3.468
Cd,1.170,5.497,5.530
Te,0.118,5.531,8.203
Te,2.575,-0.828,0.301
Cd,1.202,-0.705,2.666
Te,2.396,-1.199,5.151
Cd,3.254,1.041,8.706
Cd,2.845,3.819,-1.046
Te,2.602,2.998,2.628
Cd,1.556,1.653,4.816
Te,3.230,3.000,6.596
Te,3.139,6.373,0.349
Cd,4.078,5.661,2.952
Te,3.468,7.040,5.262
Cd,2.685,5.060,8.823
Cd,4.329,1.129,1.282
Te,6.227,0.612,3.302
Cd,4.794,0.510,5.633
Te,5.764,0.117,8.265
Te,5.163,2.373,-1.169
Cd,6.823,3.190,3.932
Te,7.699,4.240,6.333
Cd,6.197,2.849,8.175
Cd,5.609,4.550,0.349
Te,6.888,5.523,2.480
Cd,5.333,5.628,6.713
Te,5.221,5.141,9.590

## (CsI)6 clusters by shape (±0.4 kcal/mol)

shape	neighbours per atom	length × width × height (Å)	energy above the lowest (kcal/mol)
block of 2 × 2 × 3 atoms	3.3	7.4 × 3.8 × 3.8	0.0
six-sided drum	3.0	7.3 × 6.4 × 3.7	7.9
flat sheet	2.7	18.2 × 3.8 × 0.1	31.2
flat ring	2.0	13.3 × 13.3 × 0.1	57.6

Lowest (Å):
I 0.273 -5.060 -1.898
Cs 2.427 -2.045 -1.654
I 4.494 1.018 -1.309
Cs -0.542 -4.764 1.622
I 1.616 -1.825 2.019
Cs -1.365 0.323 1.194
I 0.777 3.338 1.492
Cs 3.639 1.230 2.207
Cs 1.592 3.062 -2.031
Cs -2.579 -2.945 -2.621
I -0.550 0.113 -2.480
I -3.452 -2.729 0.892

## (LiCl)4 clusters by shape (±0.017 eV)

| shape | neighbours per atom | length × width × height (Å) | energy above the lowest (eV) |
| --- | --- | --- | --- |
| cube | 3.0 | 3.5 × 3.5 × 2.6 | 0.00 |
| flat sheet | 2.5 | 6.6 × 2.9 × 0.0 | 0.75 |
| flat ring | 2.0 | 5.1 × 5.0 × 0.0 | 0.83 |

Lowest (Å):
Li 0.164 0.175 0.139
Cl -0.110 -0.056 2.412
Cl -0.075 2.446 -0.146
Li 0.179 2.209 2.128
Cl 2.433 -0.111 -0.109
Li 2.166 0.176 2.159
Li 2.192 2.165 0.128
Cl 2.450 2.449 2.396